## Calculated vibrations (isolated molecules, harmonic)

### CC(C)(C)[C@@H]1CC[C@@H](/N=C/n2cccn2)CC1, C14H23N3

Vibrational wavenumbers, cm⁻¹: 30, 35, 40, 57, 110, 114, 179, 192, 213, 228, 247, 264, 280, 308, 317, 336, 349, 389, 401, 408, 442, 471, 486, 498, 537, 622, 629, 663, 768, 777, 800, 804, 842, 872, 905, 908, 913, 930, 944, 950, 953, 958, 966, 990, 993, 1013, 1033, 1048, 1058, 1063, 1078, 1097, 1110, 1122, 1153, 1166, 1220, 1232, 1239, 1265, 1271, 1276, 1281, 1302, 1328, 1338, 1344, 1348, 1374, 1380, 1383, 1385, 1401, 1402, 1403, 1422, 1429, 1439, 1486, 1487, 1488, 1491, 1493, 1495, 1500, 1508, 1514, 1517, 1527, 1563, 1729, 2945, 2975, 3021, 3024, 3026, 3028, 3030, 3032, 3034, 3078, 3082, 3090, 3094, 3095, 3099, 3103, 3109, 3112, 3115, 3118, 3254, 3273, 3293
Zero-point energy: 935.2 kJ/mol
Entropy at 298.15 K (vibrations below 60 cm^-1 counted as 60): 543.4 J/(mol K)
Rotational constants (GHz): 1.786, 0.149, 0.148

### CC(C)(C)[C@@H]1CC[C@@H](/N=C\n2cccn2)CC1, C14H23N3

Vibrational wavenumbers, cm⁻¹: 23, 32, 36, 73, 98, 138, 182, 212, 223, 229, 243, 259, 273, 280, 316, 335, 343, 387, 426, 442, 454, 462, 493, 550, 578, 607, 624, 667, 763, 766, 799, 801, 833, 857, 896, 906, 916, 925, 928, 944, 949, 951, 956, 969, 987, 991, 1031, 1048, 1060, 1062, 1074, 1083, 1112, 1124, 1146, 1169, 1217, 1225, 1242, 1265, 1276, 1276, 1302, 1308, 1325, 1329, 1340, 1345, 1356, 1380, 1382, 1398, 1400, 1402, 1412, 1429, 1430, 1444, 1464, 1484, 1486, 1491, 1492, 1496, 1498, 1506, 1513, 1517, 1528, 1567, 1732, 2973, 3020, 3024, 3024, 3027, 3028, 3029, 3034, 3054, 3080, 3086, 3090, 3092, 3094, 3098, 3102, 3113, 3116, 3117, 3138, 3252, 3264, 3285
Zero-point energy: 935.7 kJ/mol
Entropy at 298.15 K (vibrations below 60 cm^-1 counted as 60): 539.3 J/(mol K)
Rotational constants (GHz): 1.121, 0.206, 0.190

### CC(C)(C)[C@H]1CC[C@@H](/N=N/COc2ccc3nn[nH]c3c2)C[C@H]1O, C17H25N5O2

Vibrational wavenumbers, cm⁻¹: 17, 26, 49, 53, 68, 99, 102, 132, 160, 177, 215, 220, 239, 247, 262, 269, 289, 312, 317, 332, 335, 349, 370, 384, 396, 406, 414, 440, 446, 450, 486, 505, 514, 519, 529, 567, 612, 635, 652, 657, 700, 704, 770, 774, 787, 824, 830, 833, 839, 857, 877, 918, 946, 952, 957, 960, 966, 973, 975, 998, 1009, 1022, 1034, 1038, 1051, 1060, 1074, 1091, 1096, 1111, 1128, 1135, 1171, 1200, 1205, 1213, 1233, 1247, 1259, 1273, 1279, 1288, 1292, 1300, 1307, 1326, 1337, 1350, 1360, 1368, 1376, 1379, 1392, 1394, 1398, 1402, 1415, 1416, 1417, 1427, 1465, 1475, 1486, 1491, 1493, 1496, 1502, 1503, 1512, 1516, 1520, 1534, 1547, 1619, 1640, 1678, 2975, 3022, 3023, 3027, 3034, 3036, 3040, 3052, 3064, 3080, 3086, 3090, 3092, 3095, 3098, 3101, 3107, 3114, 3118, 3136, 3206, 3221, 3232, 3654, 3724
Zero-point energy: 1097.4 kJ/mol
Entropy at 298.15 K (vibrations below 60 cm^-1 counted as 60): 632.9 J/(mol K)
Rotational constants (GHz): 0.325, 0.187, 0.133

### CC(C)(C)[C@H]1CC[C@H](NC(=O)n2ccnc2)[C@H]1C(N)=O, C14H22N4O2

Vibrational wavenumbers, cm⁻¹: 22, 24, 38, 52, 58, 95, 107, 144, 152, 169, 189, 202, 227, 237, 270, 277, 296, 310, 323, 341, 370, 376, 388, 399, 459, 485, 528, 531, 543, 568, 605, 611, 646, 661, 710, 717, 754, 776, 790, 826, 860, 864, 886, 889, 909, 934, 939, 949, 954, 963, 988, 1001, 1030, 1039, 1047, 1062, 1086, 1101, 1106, 1128, 1131, 1156, 1189, 1220, 1228, 1241, 1250, 1261, 1271, 1292, 1298, 1304, 1324, 1338, 1347, 1356, 1359, 1393, 1399, 1400, 1407, 1414, 1432, 1442, 1486, 1490, 1492, 1495, 1505, 1512, 1516, 1519, 1526, 1541, 1564, 1644, 1753, 1765, 2958, 3019, 3023, 3029, 3036, 3061, 3072, 3092, 3098, 3099, 3103, 3106, 3107, 3113, 3133, 3160, 3264, 3282, 3287, 3550, 3653, 3687
Zero-point energy: 946.3 kJ/mol
Entropy at 298.15 K (vibrations below 60 cm^-1 counted as 60): 603.1 J/(mol K)
Rotational constants (GHz): 0.638, 0.184, 0.171

### CC(C)(C)[C@H]1CC[C@@H](NC(=O)n2ccnc2)[C@H]1C(N)=O, C14H22N4O2

Vibrational wavenumbers, cm⁻¹: 21, 26, 43, 48, 62, 76, 102, 129, 143, 159, 187, 206, 227, 235, 261, 270, 278, 283, 304, 319, 353, 372, 380, 402, 453, 486, 508, 524, 544, 550, 607, 627, 637, 662, 707, 717, 768, 775, 798, 808, 846, 864, 877, 889, 893, 909, 946, 950, 956, 962, 1001, 1003, 1024, 1037, 1042, 1056, 1092, 1094, 1110, 1128, 1134, 1155, 1190, 1223, 1226, 1231, 1256, 1258, 1283, 1296, 1298, 1306, 1311, 1323, 1342, 1347, 1356, 1380, 1390, 1400, 1406, 1421, 1434, 1461, 1484, 1488, 1490, 1493, 1508, 1514, 1518, 1520, 1524, 1542, 1563, 1628, 1743, 1776, 2983, 3023, 3026, 3041, 3067, 3078, 3086, 3094, 3097, 3101, 3105, 3108, 3113, 3114, 3132, 3137, 3262, 3283, 3290, 3598, 3613, 3740
Zero-point energy: 945.3 kJ/mol
Entropy at 298.15 K (vibrations below 60 cm^-1 counted as 60): 609.3 J/(mol K)
Rotational constants (GHz): 0.836, 0.176, 0.172

### CC(C)(C)[C@H]1CC[C@H](NCc2cccnn2)Cc2ccncc2C1, C20H28N4

Vibrational wavenumbers, cm⁻¹: 16, 24, 26, 34, 56, 87, 99, 105, 123, 170, 184, 189, 209, 222, 237, 263, 268, 287, 297, 310, 338, 357, 374, 385, 394, 401, 426, 442, 460, 466, 477, 503, 513, 542, 564, 631, 640, 646, 655, 754, 756, 775, 783, 793, 802, 813, 838, 850, 861, 867, 901, 921, 940, 948, 949, 954, 959, 967, 990, 1001, 1008, 1020, 1027, 1028, 1040, 1051, 1066, 1072, 1082, 1094, 1102, 1116, 1134, 1150, 1172, 1186, 1192, 1196, 1209, 1218, 1224, 1236, 1254, 1259, 1268, 1272, 1278, 1281, 1300, 1321, 1330, 1334, 1347, 1351, 1374, 1374, 1396, 1397, 1402, 1404, 1409, 1432, 1434, 1443, 1472, 1483, 1486, 1492, 1493, 1500, 1504, 1505, 1511, 1515, 1517, 1520, 1529, 1531, 1601, 1612, 1628, 1640, 2938, 2992, 3006, 3025, 3026, 3026, 3029, 3032, 3049, 3054, 3062, 3070, 3097, 3100, 3102, 3104, 3104, 3109, 3110, 3123, 3124, 3143, 3166, 3188, 3190, 3203, 3214, 3507
Zero-point energy: 1193.6 kJ/mol
Entropy at 298.15 K (vibrations below 60 cm^-1 counted as 60): 646.0 J/(mol K)
Rotational constants (GHz): 0.484, 0.113, 0.099